Electron affinities of radicals, computed (isolated molecules, 298.15 K, ±0.5 kcal/mol):

radical: anion, electron affinity (kcal/mol)
CS(=O)(=O)[CH]C(O)CS: CS(=O)(=O)[CH-]C(O)CS, 59.4
[CH2]S(=O)(=O)CC(O)CS: [CH2-]S(=O)(=O)CC(O)CS, 64.7
CS(=O)(=O)CC(O)C[S]: CS(=O)(=O)CC(O)C[S-], 68.9
CS(=O)(=O)CC([O])CS: CS(=O)(=O)CC([O-])CS, 72.0